Conformers (computed, gas phase, atoms numbered as in the SMILES, hydrogens last, from a machine-learned potential, ±0.1 kcal/mol)

CC(C)(C)c1cnnnc1C(=O)O[C@@H]1NC[C@@H]2CCC[C@@H]21:

conformer: shape, relative energy (kcal/mol)
- 1: C1-C2-C5-C6 134°; N9-C10-C11-O12 110°; C10-C11-O13-C14 172°; C11-O13-C14-N15 -68°, 0.00
- 2: C1-C2-C5-C6 -133°; N9-C10-C11-O12 -113°; C10-C11-O13-C14 -174°; C11-O13-C14-N15 -74°, 0.40
- 3: C1-C2-C5-C6 107°; N9-C10-C11-O12 -106°; C10-C11-O13-C14 -176°; C11-O13-C14-N15 -67°, 1.63
- 4: C1-C2-C5-C6 -133°; N9-C10-C11-O12 -108°; C10-C11-O13-C14 -177°; C11-O13-C14-N15 -144°, 2.55
- 5: C1-C2-C5-C6 -14°; N9-C10-C11-O12 -106°; C10-C11-O13-C14 -177°; C11-O13-C14-N15 -138°, 2.61

CC(C)(C)c1cnnnc1C(=O)O[C@@H]1NC[C@@H]2CCC[C@H]21:

- 1: C1-C2-C5-C6 140°; N9-C10-C11-O12 -76°; C10-C11-O13-C14 -178°; C11-O13-C14-N15 -71°, 0.00
- 2: C1-C2-C5-C6 15°; N9-C10-C11-O12 113°; C10-C11-O13-C14 174°; C11-O13-C14-N15 -167°, 1.49
- 3: C1-C2-C5-C6 -135°; N9-C10-C11-O12 -110°; C10-C11-O13-C14 -176°; C11-O13-C14-N15 -173°, 1.50